# Calculated electron affinities of radicals (gas phase, 298.15 K, ±2 kJ/mol)

radical: anion | electron affinity (kJ/mol)
- CC[CH]C(=O)OCCC: CC[CH-]C(=O)OCCC | 155
- CCCOC(=O)[CH]SC: CCCOC(=O)[CH-]SC | 170
- [NH]C(C=O)C(=O)OCN: [NH-]C(C=O)C(=O)OCN | 173
- O=C(O)[C]1COC(F)C1: O=C(O)[C-]1COC(F)C1 | 187
- NCOC(=O)[C](N)C=O: NCOC(=O)[C-](N)C=O | 195
- [O]C(=O)C1COC(F)C1: O=C([O-])C1COC(F)C1 | 368